Calculated reaction enthalpies from bond strengths (gas phase, 298.15 K, bond dissociation enthalpies in kJ/mol, machine-learned potential, ±2 kJ/mol)

Nc1ccc(CN(C=O)CBr)cc1 + F -> Nc1ccc(F)cc1 + CN(C=O)CBr: ΔH 60.3 kJ/mol
  broken: C-C in Nc1ccc(CN(C=O)CBr)cc1 418.7, F-H in F 570.3
  formed: C-F in Nc1ccc(F)cc1 528.7, C-H in CN(C=O)CBr 400.0